Electron affinities of radicals (calculated, gas phase, 298.15 K, ±0.02 eV)

{"radical": "[CH2]C(=O)c1ccc(CO)[nH]1", "anion": "[CH2-]C(=O)c1ccc(CO)[nH]1", "electron_affinity_ev": 2.168}
{"radical": "CC(=O)c1ccc(C[O])[nH]1", "anion": "CC(=O)c1ccc(C[O-])[nH]1", "electron_affinity_ev": 2.673}
{"radical": "CC(=O)C1=CC=C(CO)[N]1", "anion": "CC(=O)c1ccc(CO)[n-]1", "electron_affinity_ev": 2.987}
{"radical": "[CH2]C(=O)c1ccc(F)[nH]1", "anion": "[CH2-]C(=O)c1ccc(F)[nH]1", "electron_affinity_ev": 2.146}
{"radical": "CC(=O)C1=CC=C(F)[N]1", "anion": "CC(=O)c1ccc(F)[n-]1", "electron_affinity_ev": 2.906}